Computed heats of reaction (isolated molecules, 298.15 K, ±0.6 kcal/mol)

| reaction | ΔH (kcal/mol) | ΔG (kcal/mol) |
| --- | --- | --- |
| C1CC(C2=NNCC2)C1 + ClCl (chlorine) = ClC1CNN=C1C1CCC1 + Cl (hydrogen chloride) | -29.4 | -28.7 |
| C1CC(C2=NNCC2)C1 + [H][H] (hydrogen) = C1CC(C2CCNN2)C1 | -10.4 | -1.7 |
| C1CC(C2=NNCC2)C1 + ClCl (chlorine) = ClC1CC(C2=NNCC2)C1 + Cl (hydrogen chloride) | -32.2 | -31.5 |
| C1CC(C2=NNCC2)C1 + [H][H] (hydrogen) = CCC(C)C1=NNCC1 | -35.6 | -28.1 |
| C=Cc1ccc([SiH3])[nH]1 + Cl (hydrogen chloride) = CC(Cl)c1ccc([SiH3])[nH]1 | -13.5 | -2.6 |
| C=Cc1ccc([SiH3])[nH]1 + BrBr (bromine) = [SiH3]c1ccc(C(Br)CBr)[nH]1 | -25.2 | -13.7 |
| C=Cc1ccc([SiH3])[nH]1 + ClCl (chlorine) = C=Cc1[nH]c([SiH3])cc1Cl + Cl (hydrogen chloride) | -27.9 | -27.5 |
| C=Cc1ccc([SiH3])[nH]1 + C=CC=C (1,3-butadiene) = [SiH3]c1ccc(C2CC=CCC2)[nH]1 | -36.9 | -21.7 |
| CSCC(=O)N(C)CC(=O)O + C (methane) = CCSC + CN(C=O)CC(=O)O | 7.4 | 4.4 |
| CSCC(=O)N(C)CC(=O)O + C (methane) = CC(=O)N(C)CC(=O)O + CSC (dimethyl sulfide) | 3.3 | 1.2 |
| CSCC(=O)N(C)CC(=O)O + O (water) = CNCC(=O)O + CSCC(=O)O | 7.3 | 5.5 |
| CSCC(=O)N(C)CC(=O)O + ClCl (chlorine) = CSCC(=O)N(CCl)CC(=O)O + Cl (hydrogen chloride) | -29.4 | -28.6 |